**Computed conformers (isolated molecules, atoms numbered as in the SMILES, hydrogens last, from a machine-learned potential, ±0.1 kcal/mol)**

O=CCS(=O)(=O)NCF

| conformer | shape | energy above the lowest (kcal/mol) |
| --- | --- | --- |
| 1 | O1-C2-C3-S4 15°; C2-C3-S4-O5 -169°; C3-S4-N7-C8 -75°; S4-N7-C8-F9 72°; hydrogen bond N7-H···O1 2.25 Å | 0.00 |
| 2 | O1-C2-C3-S4 135°; C2-C3-S4-O5 -69°; C3-S4-N7-C8 -73°; S4-N7-C8-F9 77° | 2.02 |
| 3 | O1-C2-C3-S4 147°; C2-C3-S4-O5 178°; C3-S4-N7-C8 80°; S4-N7-C8-F9 -79° | 2.17 |
| 4 | O1-C2-C3-S4 0°; C2-C3-S4-O5 67°; C3-S4-N7-C8 -74°; S4-N7-C8-F9 78° | 4.58 |

O=CCS(=O)(=O)NC[N+](=O)[O-]

| conformer | shape | energy above the lowest (kcal/mol) |
| --- | --- | --- |
| 1 | O1-C2-C3-S4 -9°; C2-C3-S4-O5 164°; C3-S4-N7-C8 94°; S4-N7-C8-N9 -85°; N7-C8-N9-O10 6°; hydrogen bond N7-H···O1 2.19 Å | 0.00 |
| 2 | O1-C2-C3-S4 -22°; C2-C3-S4-O5 -173°; C3-S4-N7-C8 -73°; S4-N7-C8-N9 95°; N7-C8-N9-O10 -180° | 1.82 |
| 3 | O1-C2-C3-S4 -129°; C2-C3-S4-O5 -176°; C3-S4-N7-C8 -86°; S4-N7-C8-N9 93°; N7-C8-N9-O10 -5° | 2.90 |
| 4 | O1-C2-C3-S4 -131°; C2-C3-S4-O5 72°; C3-S4-N7-C8 -81°; S4-N7-C8-N9 90°; N7-C8-N9-O10 -176° | 3.15 |

O=CCS(=O)(=O)NCc1ccccc1

| conformer | shape | energy above the lowest (kcal/mol) |
| --- | --- | --- |
| 1 | O1-C2-C3-S4 17°; C2-C3-S4-O5 61°; C3-S4-N7-C8 -78°; S4-N7-C8-C9 65°; N7-C8-C9-C10 68°; hydrogen bond N7-H···O1 2.25 Å | 0.00 |
| 2 | O1-C2-C3-S4 -137°; C2-C3-S4-O5 174°; C3-S4-N7-C8 93°; S4-N7-C8-C9 -71°; N7-C8-C9-C10 114° | 0.60 |
| 3 | O1-C2-C3-S4 -86°; C2-C3-S4-O5 -53°; C3-S4-N7-C8 65°; S4-N7-C8-C9 -178°; N7-C8-C9-C10 92° | 1.35 |
| 4 | O1-C2-C3-S4 -136°; C2-C3-S4-O5 -178°; C3-S4-N7-C8 -92°; S4-N7-C8-C9 74°; N7-C8-C9-C10 65° | 1.44 |
| 5 | O1-C2-C3-S4 -137°; C2-C3-S4-O5 72°; C3-S4-N7-C8 95°; S4-N7-C8-C9 -72°; N7-C8-C9-C10 110° | 1.97 |

O=S(=O)(CBr)NCS

| conformer | shape | energy above the lowest (kcal/mol) |
| --- | --- | --- |
| 1 | O1-S2-C4-Br5 56°; O1-S2-N6-C7 -8°; S2-N6-C7-S8 83°; N6-C7-S8-H14 -70° | 0.00 |
| 2 | O1-S2-C4-Br5 55°; O1-S2-N6-C7 -19°; S2-N6-C7-S8 -134°; N6-C7-S8-H14 68° | 1.12 |
| 3 | O1-S2-C4-Br5 -61°; O1-S2-N6-C7 178°; S2-N6-C7-S8 166°; N6-C7-S8-H14 -65° | 1.16 |
| 4 | O1-S2-C4-Br5 171°; O1-S2-N6-C7 -39°; S2-N6-C7-S8 -108°; N6-C7-S8-H14 66° | 1.34 |

O=S(=O)(CC(F)(F)F)NCC(F)(F)F

| conformer | shape | energy above the lowest (kcal/mol) |
| --- | --- | --- |
| 1 | O1-S2-C4-C5 -47°; S2-C4-C5-F6 -170°; O1-S2-N9-C10 -158°; S2-N9-C10-C11 -105°; N9-C10-C11-F12 -56° | 0.00 |
| 2 | O1-S2-C4-C5 49°; S2-C4-C5-F6 -66°; O1-S2-N9-C10 175°; S2-N9-C10-C11 -146°; N9-C10-C11-F12 -57° | 1.51 |
| 3 | O1-S2-C4-C5 -178°; S2-C4-C5-F6 -52°; O1-S2-N9-C10 -10°; S2-N9-C10-C11 104°; N9-C10-C11-F12 177° | 1.98 |

O=S(=O)(CC(F)(F)F)NCC1CC1

| conformer | shape | energy above the lowest (kcal/mol) |
| --- | --- | --- |
| 1 | O1-S2-C4-C5 49°; S2-C4-C5-F6 173°; O1-S2-N9-C10 -179°; S2-N9-C10-C11 -172°; N9-C10-C11-C12 -82° | 0.00 |
| 2 | O1-S2-C4-C5 -46°; S2-C4-C5-F6 -54°; O1-S2-N9-C10 6°; S2-N9-C10-C11 -85°; N9-C10-C11-C12 -149° | 0.43 |
| 3 | O1-S2-C4-C5 178°; S2-C4-C5-F6 -68°; O1-S2-N9-C10 -143°; S2-N9-C10-C11 101°; N9-C10-C11-C12 -150° | 0.74 |
| 4 | O1-S2-C4-C5 47°; S2-C4-C5-F6 -67°; O1-S2-N9-C10 -5°; S2-N9-C10-C11 -171°; N9-C10-C11-C12 -80° | 0.77 |
| 5 | O1-S2-C4-C5 174°; S2-C4-C5-F6 53°; O1-S2-N9-C10 9°; S2-N9-C10-C11 -85°; N9-C10-C11-C12 -151° | 1.04 |